Computed geometry (gas phase, Å, at the energy minimum)

CC(=O)N(/C=N/O)[C@@]1(O)C[C@@H](C(N)=O)S[C@H]1COc1ccccc1, C15H19N3O5S:

Rotational constants (GHz): 0.344, 0.156, 0.140

43
CC(=O)N(/C=N/O)[C@@]1(O)C[C@@H](C(N)=O)S[C@H]1COc1ccccc1
O 3.756 0.370 2.491
H 4.338 -0.531 4.745
H -1.782 4.758 -0.047
H 2.634 -2.629 2.402
H -0.969 0.663 2.090
C -3.177 3.738 -1.314
O 1.438 1.569 -2.675
C -2.087 1.400 -0.255
S 0.713 -1.314 3.011
H 0.862 2.298 -2.917
H 0.257 0.829 0.826
H 2.270 -0.378 -1.641
H -0.196 -1.432 -3.592
O 0.939 -3.166 0.479
N 0.551 0.684 -2.057
H 2.289 -0.164 0.690
C -3.120 1.329 -1.191
H -3.486 0.355 -1.483
C 1.189 -0.317 -1.592
C 2.368 -1.583 2.266
C -2.158 3.799 -0.375
H -1.714 -2.324 -3.298
H -0.814 2.712 0.893
O -1.615 0.202 0.186
C 2.219 -1.245 0.797
C -0.643 -1.940 -1.540
C -0.156 -1.212 1.416
N 0.490 -1.372 -0.991
C -0.590 0.225 1.164
C -1.051 -1.547 -2.931
H 3.004 -1.714 0.204
H -1.577 -0.595 -2.902
H -1.036 -1.851 1.451
N 3.790 -1.144 4.170
H 3.356 -1.942 4.594
O -1.270 -2.780 -0.911
C -3.657 2.492 -1.716
C 0.856 -1.777 0.385
H 0.072 -3.496 0.200
H -3.598 4.644 -1.723
H -4.458 2.428 -2.440
C -1.605 2.637 0.163
C 3.367 -0.677 2.967

C=C[C@@H]1C[C@H](SC)CCC1=O, C9H14OS:

Rotational constants (GHz): 1.456, 0.607, 0.457

25
C=C[C@@H]1C[C@H](SC)CCC1=O
C 0.327 0.827 -1.846
H -0.421 -1.766 2.846
H 2.673 -0.604 -1.427
C -1.141 1.161 -1.722
H 0.944 1.436 0.091
H 0.718 -0.786 1.149
H -1.314 0.656 0.995
C -1.229 -0.238 0.367
H -2.031 -2.173 3.449
H 0.314 -1.512 -0.399
S -2.170 -1.555 1.179
H 4.484 0.444 -0.179
H -1.235 2.090 -1.153
C 2.462 0.176 -0.707
C 1.023 0.533 -0.524
O 0.891 0.750 -2.914
H -2.928 0.314 -0.843
C 0.242 -0.592 0.188
C -1.882 0.043 -0.981
H 3.271 1.542 0.680
C 3.458 0.748 -0.032
H -1.547 1.321 -2.718
H -1.860 -0.869 -1.583
H -1.581 -0.473 3.249
C -1.468 -1.474 2.836

NC(=O)C[C@@H](O)Cc1ccccc1, C10H13NO2:

Rotational constants (GHz): 1.410, 0.426, 0.377

26
NC(=O)C[C@@H](O)Cc1ccccc1
C 0.131 -0.072 1.704
C -1.383 -1.551 -2.323
H -1.759 1.324 4.093
H 0.387 -1.058 2.101
C 1.322 0.457 0.912
H -2.021 -2.420 -2.401
H 0.929 1.525 -2.054
C -0.777 0.665 -3.027
H -2.181 0.221 2.823
H -0.738 -0.188 1.054
H -0.944 1.528 -3.656
O 0.621 1.528 3.431
C 0.516 -0.442 -1.303
C -0.326 -1.548 -1.418
O 2.486 0.481 1.709
H 2.544 -0.024 -0.749
H -2.431 -0.443 -3.835
H 2.246 0.981 2.501
C -1.613 -0.443 -3.130
C 1.632 -0.416 -0.297
C 0.277 0.663 -2.122
H -0.148 -2.416 -0.796
N -1.496 0.781 3.291
H 1.081 1.470 0.563
H 1.853 -1.425 0.056
C -0.209 0.822 2.875